Bond lengths and angles (calculated, gas phase, atoms numbered as in the SMILES, hydrogens last)

**CC(C)c1ccc2cccc(C#N)c2c1**

{"bond": "C1-C2", "length_angstrom": 1.528}
{"bond": "C2-C3", "length_angstrom": 1.528}
{"bond": "C2-C4", "length_angstrom": 1.509}
{"bond": "C4:C5", "length_angstrom": 1.419}
{"bond": "C5:C6", "length_angstrom": 1.369}
{"bond": "C6:C7", "length_angstrom": 1.417}
{"bond": "C7:C8", "length_angstrom": 1.415}
{"bond": "C8:C9", "length_angstrom": 1.372}
{"bond": "C9:C10", "length_angstrom": 1.407}
{"bond": "C10:C11", "length_angstrom": 1.378}
{"bond": "C11-C12", "length_angstrom": 1.434}
{"bond": "C12#N13", "length_angstrom": 1.159}
{"bond": "C11:C14", "length_angstrom": 1.425}
{"bond": "C14:C15", "length_angstrom": 1.416}
{"bond": "C15:C4", "length_angstrom": 1.373}
{"bond": "C14:C7", "length_angstrom": 1.417}

{"angle": "C1-C2-C3", "value_degrees": 110.8}
{"angle": "C1-C2-C4", "value_degrees": 111.3}
{"angle": "C3-C2-C4", "value_degrees": 111.3}
{"angle": "C2-C4-C5", "value_degrees": 120.3}
{"angle": "C2-C4-C15", "value_degrees": 120.9}
{"angle": "C5-C4-C15", "value_degrees": 118.8}
{"angle": "C4-C5-C6", "value_degrees": 121.2}
{"angle": "C5-C6-C7", "value_degrees": 120.8}
{"angle": "C6-C7-C8", "value_degrees": 121.9}
{"angle": "C6-C7-C14", "value_degrees": 118.5}
{"angle": "C8-C7-C14", "value_degrees": 119.6}
{"angle": "C7-C8-C9", "value_degrees": 121.0}
{"angle": "C8-C9-C10", "value_degrees": 120.1}
{"angle": "C9-C10-C11", "value_degrees": 120.1}

**CC(C)c1ccc2cccc(CO)c2c1**

{"bond": "C1-C2", "length_angstrom": 1.528}
{"bond": "C2-C3", "length_angstrom": 1.528}
{"bond": "C2-C4", "length_angstrom": 1.510}
{"bond": "C4:C5", "length_angstrom": 1.418}
{"bond": "C5:C6", "length_angstrom": 1.369}
{"bond": "C6:C7", "length_angstrom": 1.417}
{"bond": "C7:C8", "length_angstrom": 1.417}
{"bond": "C8:C9", "length_angstrom": 1.369}
{"bond": "C9:C10", "length_angstrom": 1.412}
{"bond": "C10:C11", "length_angstrom": 1.375}
{"bond": "C11-C12", "length_angstrom": 1.503}
{"bond": "C12-O13", "length_angstrom": 1.424}
{"bond": "C11:C14", "length_angstrom": 1.428}
{"bond": "C14:C15", "length_angstrom": 1.419}
{"bond": "C15:C4", "length_angstrom": 1.374}
{"bond": "C14:C7", "length_angstrom": 1.418}

{"angle": "C1-C2-C3", "value_degrees": 110.7}
{"angle": "C1-C2-C4", "value_degrees": 111.5}
{"angle": "C3-C2-C4", "value_degrees": 111.3}
{"angle": "C2-C4-C5", "value_degrees": 120.3}
{"angle": "C2-C4-C15", "value_degrees": 120.8}
{"angle": "C5-C4-C15", "value_degrees": 118.8}
{"angle": "C4-C5-C6", "value_degrees": 120.9}
{"angle": "C5-C6-C7", "value_degrees": 120.9}
{"angle": "C6-C7-C8", "value_degrees": 121.4}
{"angle": "C6-C7-C14", "value_degrees": 118.9}
{"angle": "C8-C7-C14", "value_degrees": 119.7}
{"angle": "C7-C8-C9", "value_degrees": 120.5}
{"angle": "C8-C9-C10", "value_degrees": 119.9}
{"angle": "C9-C10-C11", "value_degrees": 121.5}

**CC(C)c1ccc2cccc(F)c2c1**

{"bond": "C1-C2", "length_angstrom": 1.528}
{"bond": "C2-C3", "length_angstrom": 1.528}
{"bond": "C2-C4", "length_angstrom": 1.509}
{"bond": "C4:C5", "length_angstrom": 1.419}
{"bond": "C5:C6", "length_angstrom": 1.369}
{"bond": "C6:C7", "length_angstrom": 1.417}
{"bond": "C7:C8", "length_angstrom": 1.416}
{"bond": "C8:C9", "length_angstrom": 1.371}
{"bond": "C9:C10", "length_angstrom": 1.412}
{"bond": "C10:C11", "length_angstrom": 1.364}
{"bond": "C11-F12", "length_angstrom": 1.345}
{"bond": "C11:C13", "length_angstrom": 1.412}
{"bond": "C13:C14", "length_angstrom": 1.416}
{"bond": "C14:C4", "length_angstrom": 1.373}
{"bond": "C13:C7", "length_angstrom": 1.417}

{"angle": "C1-C2-C3", "value_degrees": 110.7}
{"angle": "C1-C2-C4", "value_degrees": 111.3}
{"angle": "C3-C2-C4", "value_degrees": 111.3}
{"angle": "C2-C4-C5", "value_degrees": 120.3}
{"angle": "C2-C4-C14", "value_degrees": 121.0}
{"angle": "C5-C4-C14", "value_degrees": 118.7}
{"angle": "C4-C5-C6", "value_degrees": 121.3}
{"angle": "C5-C6-C7", "value_degrees": 120.9}
{"angle": "C6-C7-C8", "value_degrees": 122.3}
{"angle": "C6-C7-C13", "value_degrees": 117.9}
{"angle": "C8-C7-C13", "value_degrees": 119.8}
{"angle": "C7-C8-C9", "value_degrees": 120.5}
{"angle": "C8-C9-C10", "value_degrees": 120.6}
{"angle": "C9-C10-C11", "value_degrees": 118.8}

**CC(C)c1ccc2cccc(N)c2c1**

{"bond": "C1-C2", "length_angstrom": 1.528}
{"bond": "C2-C3", "length_angstrom": 1.528}
{"bond": "C2-C4", "length_angstrom": 1.510}
{"bond": "C4:C5", "length_angstrom": 1.417}
{"bond": "C5:C6", "length_angstrom": 1.369}
{"bond": "C6:C7", "length_angstrom": 1.417}
{"bond": "C7:C8", "length_angstrom": 1.415}
{"bond": "C8:C9", "length_angstrom": 1.370}
{"bond": "C9:C10", "length_angstrom": 1.408}
{"bond": "C10:C11", "length_angstrom": 1.377}
{"bond": "C11-N12", "length_angstrom": 1.399}
{"bond": "C11:C13", "length_angstrom": 1.427}
{"bond": "C13:C14", "length_angstrom": 1.418}
{"bond": "C14:C4", "length_angstrom": 1.374}
{"bond": "C13:C7", "length_angstrom": 1.418}

{"angle": "C1-C2-C3", "value_degrees": 110.7}
{"angle": "C1-C2-C4", "value_degrees": 111.4}
{"angle": "C3-C2-C4", "value_degrees": 111.4}
{"angle": "C2-C4-C5", "value_degrees": 120.4}
{"angle": "C2-C4-C14", "value_degrees": 121.1}
{"angle": "C5-C4-C14", "value_degrees": 118.5}
{"angle": "C4-C5-C6", "value_degrees": 120.9}
{"angle": "C5-C6-C7", "value_degrees": 121.3}
{"angle": "C6-C7-C8", "value_degrees": 121.5}
{"angle": "C6-C7-C13", "value_degrees": 118.4}
{"angle": "C8-C7-C13", "value_degrees": 120.1}
{"angle": "C7-C8-C9", "value_degrees": 119.8}
{"angle": "C8-C9-C10", "value_degrees": 120.7}
{"angle": "C9-C10-C11", "value_degrees": 121.1}

**CC(C)c1cccc2ccc(C(=O)O)cc12**

{"bond": "C1-C2", "length_angstrom": 1.524}
{"bond": "C2-C3", "length_angstrom": 1.532}
{"bond": "C2-C4", "length_angstrom": 1.514}
{"bond": "C4:C5", "length_angstrom": 1.375}
{"bond": "C5:C6", "length_angstrom": 1.412}
{"bond": "C6:C7", "length_angstrom": 1.368}
{"bond": "C7:C8", "length_angstrom": 1.415}
{"bond": "C8:C9", "length_angstrom": 1.419}
{"bond": "C9:C10", "length_angstrom": 1.367}
{"bond": "C10:C11", "length_angstrom": 1.413}
{"bond": "C11-C12", "length_angstrom": 1.481}
{"bond": "C12=O13", "length_angstrom": 1.206}
{"bond": "C12-O14", "length_angstrom": 1.351}
{"bond": "C11:C15", "length_angstrom": 1.376}
{"bond": "C15:C16", "length_angstrom": 1.417}
{"bond": "C16:C4", "length_angstrom": 1.433}
{"bond": "C16:C8", "length_angstrom": 1.422}

{"angle": "C1-C2-C3", "value_degrees": 109.8}
{"angle": "C1-C2-C4", "value_degrees": 113.7}
{"angle": "C3-C2-C4", "value_degrees": 110.3}
{"angle": "C2-C4-C5", "value_degrees": 121.5}
{"angle": "C2-C4-C16", "value_degrees": 120.1}
{"angle": "C5-C4-C16", "value_degrees": 118.4}
{"angle": "C4-C5-C6", "value_degrees": 121.8}
{"angle": "C5-C6-C7", "value_degrees": 120.5}
{"angle": "C6-C7-C8", "value_degrees": 120.0}
{"angle": "C7-C8-C9", "value_degrees": 120.8}
{"angle": "C7-C8-C16", "value_degrees": 119.6}
{"angle": "C9-C8-C16", "value_degrees": 119.6}
{"angle": "C8-C9-C10", "value_degrees": 121.1}
{"angle": "C9-C10-C11", "value_degrees": 119.5}

**CC(C)c1cccc2ccc(C(C)(C)C)cc12**

{"bond": "C1-C2", "length_angstrom": 1.524}
{"bond": "C2-C3", "length_angstrom": 1.532}
{"bond": "C2-C4", "length_angstrom": 1.515}
{"bond": "C4:C5", "length_angstrom": 1.376}
{"bond": "C5:C6", "length_angstrom": 1.411}
{"bond": "C6:C7", "length_angstrom": 1.368}
{"bond": "C7:C8", "length_angstrom": 1.415}
{"bond": "C8:C9", "length_angstrom": 1.417}
{"bond": "C9:C10", "length_angstrom": 1.367}
{"bond": "C10:C11", "length_angstrom": 1.420}
{"bond": "C11-C12", "length_angstrom": 1.523}
{"bond": "C12-C13", "length_angstrom": 1.533}
{"bond": "C12-C14", "length_angstrom": 1.526}
{"bond": "C12-C15", "length_angstrom": 1.533}
{"bond": "C11:C16", "length_angstrom": 1.375}
{"bond": "C16:C17", "length_angstrom": 1.422}
{"bond": "C17:C4", "length_angstrom": 1.432}
{"bond": "C17:C8", "length_angstrom": 1.418}

{"angle": "C1-C2-C3", "value_degrees": 109.7}
{"angle": "C1-C2-C4", "value_degrees": 113.8}
{"angle": "C3-C2-C4", "value_degrees": 110.3}
{"angle": "C2-C4-C5", "value_degrees": 121.3}
{"angle": "C2-C4-C17", "value_degrees": 120.1}
{"angle": "C5-C4-C17", "value_degrees": 118.5}
{"angle": "C4-C5-C6", "value_degrees": 122.0}
{"angle": "C5-C6-C7", "value_degrees": 120.2}
{"angle": "C6-C7-C8", "value_degrees": 120.0}
{"angle": "C7-C8-C9", "value_degrees": 121.1}
{"angle": "C7-C8-C17", "value_degrees": 120.0}
{"angle": "C9-C8-C17", "value_degrees": 118.9}
{"angle": "C8-C9-C10", "value_degrees": 121.2}
{"angle": "C9-C10-C11", "value_degrees": 121.1}